Computed effects of one substituent (isolated molecules, 298.15 K, ±0.02 eV)

Bond dissociation enthalpy:

substituent: molecule | product | bond dissociation enthalpy (eV)
- 4-chlorophenyl: CCCC(N)c1ccc(Cl)cc1 | CCC[C](N)c1ccc(Cl)cc1 + [H] | 3.501
- 4-fluorophenyl: CCCC(N)c1ccc(F)cc1 | CCC[C](N)c1ccc(F)cc1 + [H] | 3.546
- cyano: CCCC(N)C#N | CCC[C](N)C#N + [H] | 3.610
- chloromethyl: CCCC(N)CCl | CCC[C](N)CCl + [H] | 3.841
- methoxymethyl: CCCC(N)COC | CCC[C](N)COC + [H] | 3.956
- allyl: C=CCC(N)CCC | C=CC[C](N)CCC + [H] | 3.957
- fluoromethyl: CCCC(N)CF | CCC[C](N)CF + [H] | 3.966
- hydroxymethyl: CCCC(N)CO | CCC[C](N)CO + [H] | 3.990
- hydroxy: CCCC(N)O | CCC[C](N)O + [H] | 4.074

substituent: molecule | product | bond dissociation enthalpy (eV)
- trifluoromethyl: CC(COc1ccccc1)OC(=O)CC(F)(F)F | C[C](COc1ccccc1)OC(=O)CC(F)(F)F + [H] | 4.300
- H: CC(=O)OC(C)COc1ccccc1 | C[C](COc1ccccc1)OC(C)=O + [H] | 4.309
- 2-hydroxyethyl: CC(COc1ccccc1)OC(=O)CCCO | C[C](COc1ccccc1)OC(=O)CCCO + [H] | 4.314
- bromo: CC(COc1ccccc1)OC(=O)CBr | C[C](COc1ccccc1)OC(=O)CBr + [H] | 4.321
- formyl: CC(COc1ccccc1)OC(=O)CC=O | C[C](COc1ccccc1)OC(=O)CC=O + [H] | 4.321
- dihydroxyboryl: CC(COc1ccccc1)OC(=O)CB(O)O | C[C](COc1ccccc1)OC(=O)CB(O)O + [H] | 4.362

Proton affinity:

substituent: molecule | product | proton affinity (eV)
- methylsulfonyl: CN(C)c1nc(S(C)(=O)=O)co1 | CN(C)c1[nH+]c(S(C)(=O)=O)co1 | 9.522
- hydroxy: CN(C)c1nc(O)co1 | CN(C)c1[nH+]c(O)co1 | 9.703
- formyl: CN(C)c1nc(C=O)co1 | CN(C)c1[nH+]c(C=O)co1 | 9.720
- carbamoyl: CN(C)c1nc(C(N)=O)co1 | CN(C)c1[nH+]c(C(N)=O)co1 | 9.749
- mercapto: CN(C)c1nc(S)co1 | CN(C)c1[nH+]c(S)co1 | 9.817
- methylthio: CSc1coc(N(C)C)n1 | CSc1coc(N(C)C)[nH+]1 | 9.893
- amino: CN(C)c1nc(N)co1 | CN(C)c1[nH+]c(N)co1 | 9.918
- phenyl: CN(C)c1nc(-c2ccccc2)co1 | CN(C)c1[nH+]c(-c2ccccc2)co1 | 9.980
- methyl: Cc1coc(N(C)C)n1 | Cc1coc(N(C)C)[nH+]1 | 10.001
- cyclopropyl: CN(C)c1nc(C2CC2)co1 | CN(C)c1[nH+]c(C2CC2)co1 | 10.007
- isopropyl: CC(C)c1coc(N(C)C)n1 | CC(C)c1coc(N(C)C)[nH+]1 | 10.055
- benzyl: CN(C)c1nc(Cc2ccccc2)co1 | CN(C)c1[nH+]c(Cc2ccccc2)co1 | 10.113